Tautomeric equilibria (computed, isolated molecules, 298.15 K, ±0.4 to 0.9 kcal/mol)

tautomer A: tautomer B, ΔH (A to B) (kcal/mol), ΔG (A to B) (kcal/mol)
Cc1c(NO)sc(S(C)(=O)=O)c1C=NO: CC1C(CN=O)=C(S(C)(=O)=O)SC1N=O, 38.8, 38.8
Cc1c(NO)sc(S(C)(=O)=O)c1C=NO: Cc1c(NO)sc(S(C)(=O)=O)c1CN=O, 16.8, 16.4
Cc1c(NO)sc(S(C)(=O)=O)c1C=NO: CC1C(=NO)SC(S(C)(=O)=O)=C1C=NO, -0.8, -0.2
Cc1c(NO)sc(S(C)(=O)=O)c1C=NO: CC1C(C=NO)=C(S(C)(=O)=O)SC1N=O, 18.0, 18.7
Cc1c(O)ccnc1N: CC1C(=O)C=CN=C1N, 14.6, 13.2
Cc1c(O)ccnc1N: CC1=C(N)N=CCC1=O, 15.0, 13.9
Cc1c(O)ccnc1N: CC1C(=N)NC=CC1=O, 14.5, 14.3
Cc1c(O)ccnc1N: CC1=C(O)CC=NC1=N, 24.8, 23.9
Cc1c(S)n[nH]c1P(C)C(C)[Si](C)(C)COC(F)(F)F: CC1C(S)=NN=C1P(C)C(C)[Si](C)(C)COC(F)(F)F, 18.2, 18.6
Cc1c(S)n[nH]c1P(C)C(C)[Si](C)(C)COC(F)(F)F: CC1C(=S)NN=C1P(C)C(C)[Si](C)(C)COC(F)(F)F, 9.2, 10.2
Cc1c(S)n[nH]c1P(C)C(C)[Si](C)(C)COC(F)(F)F: Cc1c(P(C)C(C)[Si](C)(C)COC(F)(F)F)n[nH]c1S, 0.0, -0.1
Cc1c(S)n[nH]c1P(C)C(C)[Si](C)(C)COC(F)(F)F: Cc1c(P(C)C(C)[Si](C)(C)COC(F)(F)F)[nH][nH]c1=S, 11.5, 12.4